## Enthalpies of isomers (calculated, isolated molecules, 298.15 K, ±0.2 kcal/mol)

### C6H13BO2

isomer              ΔH relative to the lowest isomer listed (kcal/mol)
C/C(=C/B(O)O)C(C)C  0.2
C/C(=C\B(O)O)C(C)C  0.0

### C7H12O2S

isomer            ΔH relative to the lowest isomer listed (kcal/mol)
COC/C=C\C(=O)CSC  0.9
COC/C=C/C(=O)CSC  0.0